**Reaction enthalpies from bond strengths, computed (isolated molecules, 298.15 K, bond dissociation enthalpies in kcal/mol, from a machine-learned potential, ±0.6 kcal/mol)**

CNc1ccc(C)s1 + Cl -> Cc1ccc(NCCl)s1 + [H][H]: ΔH 12.5 kcal/mol
  broken: C-H in CNc1ccc(C)s1 91.9, Cl-H in Cl 103.0
  formed: C-Cl in Cc1ccc(NCCl)s1 78.3, H-H in [H][H] 104.1

O=C(O)CNS(=O)(=O)CCc1ccccc1 + C -> CC(=O)CNS(=O)(=O)CCc1ccccc1 + O: ΔH 8.8 kcal/mol
  broken: C-O in O=C(O)CNS(=O)(=O)CCc1ccccc1 108.3, C-H in C 104.7
  formed: C-C in CC(=O)CNS(=O)(=O)CCc1ccccc1 85.6, O-H in O 118.6

NC(=O)C1CC(c2ccccc2)CCC1=O + Cl -> O=C1CCC(c2ccccc2)CC1Cl + NC=O: ΔH 13.6 kcal/mol
  broken: C-C in NC(=O)C1CC(c2ccccc2)CCC1=O 79.4, Cl-H in Cl 103.0
  formed: C-Cl in O=C1CCC(c2ccccc2)CC1Cl 75.0, C-H in NC=O 93.8